## Geometry of CC(=O)N[C@@H]1Cc2ncnnc2C[C@@]1(Cl)B(O)O, C9H12BClN4O3, calculated (gas phase, Å, at the energy minimum)

Rotational constants (GHz): 0.632, 0.275, 0.232

30
C9H12BClN4O3
C -1.98 0.47 -3.65
C -0.93 0.68 -2.60
O -0.04 1.52 -2.73
N -1.01 -0.10 -1.50
C 0.00 -0.08 -0.46
C 0.48 -1.50 -0.19
C 1.35 -1.61 1.02
N 2.03 -2.74 1.20
C 2.76 -2.78 2.32
N 2.87 -1.83 3.24
N 2.19 -0.70 3.06
C 1.44 -0.58 1.96
C 0.73 0.73 1.78
C -0.46 0.64 0.81
Cl -1.76 -0.36 1.60
B -1.03 2.14 0.58
O -0.61 2.92 -0.42
O -1.88 2.69 1.49
H -2.71 -0.28 -3.37
H -2.49 1.42 -3.82
H -1.49 0.18 -4.58
H -1.77 -0.75 -1.41
H 0.83 0.51 -0.86
H -0.38 -2.16 -0.04
H 1.02 -1.88 -1.06
H 3.33 -3.68 2.50
H 0.40 1.10 2.75
H 1.43 1.47 1.38
H -0.16 2.50 -1.17
H -2.17 2.05 2.15